Conformers (calculated, isolated molecules, atoms numbered as in the SMILES, hydrogens last, from a machine-learned potential, ±0.1 kcal/mol)

NCCC(Cl)Cl

conformer	shape	relative energy (kcal/mol)
1	H7-N1-C2-C3 -73°; N1-C2-C3-C4 -60°; C2-C3-C4-Cl5 171°	0.00
2	H7-N1-C2-C3 -51°; N1-C2-C3-C4 -57°; C2-C3-C4-Cl5 177°	1.42
3	H7-N1-C2-C3 -69°; N1-C2-C3-C4 177°; C2-C3-C4-Cl5 64°	1.59
4	H7-N1-C2-C3 62°; N1-C2-C3-C4 176°; C2-C3-C4-Cl5 64°	1.64
5	H7-N1-C2-C3 -67°; N1-C2-C3-C4 -174°; C2-C3-C4-Cl5 175°	1.65

O=C(Nc1ccncn1)O/N=C/[C@@H]1C[C@H]2CCCC[C@@H]21

conformer	shape	relative energy (kcal/mol)
1	O1-C2-N3-C4 0°; C2-N3-C4-C5 1°; O1-C2-O10-N11 -180°; C2-O10-N11-C12 -179°; N11-C12-C13-C14 -5°; C14 on C15 equatorial; C13 on C20 equatorial	0.00
2	O1-C2-N3-C4 0°; C2-N3-C4-C5 0°; O1-C2-O10-N11 -179°; C2-O10-N11-C12 -178°; N11-C12-C13-C14 117°; C14 on C15 equatorial; C13 on C20 equatorial	0.97
3	O1-C2-N3-C4 1°; C2-N3-C4-C5 -2°; O1-C2-O10-N11 -179°; C2-O10-N11-C12 179°; N11-C12-C13-C14 103°; C14 on C15 equatorial; C13 on C20 equatorial	0.98
4	O1-C2-N3-C4 -3°; C2-N3-C4-C5 3°; O1-C2-O10-N11 -1°; C2-O10-N11-C12 177°; N11-C12-C13-C14 -136°; C14 on C15 equatorial; C13 on C20 equatorial	2.33
5	O1-C2-N3-C4 -5°; C2-N3-C4-C5 2°; O1-C2-O10-N11 -8°; C2-O10-N11-C12 165°; N11-C12-C13-C14 -138°; C14 on C15 equatorial; C13 on C20 equatorial	2.43

C#C[C@@]1(CO)CCc2noc(C=O)c2[C@H]1NC(C)=O

conformer	shape	relative energy (kcal/mol)
1	C2-C3-C4-O5 -178°; C3-C4-O5-H23 86°; O10-C11-C12-O13 177°; C14-C15-N16-C17 -134°; C15-N16-C17-C18 167°; hydrogen bond O5-H···O19 1.91 Å	0.00
2	C2-C3-C4-O5 -176°; C3-C4-O5-H23 87°; O10-C11-C12-O13 2°; C14-C15-N16-C17 -143°; C15-N16-C17-C18 -177°; hydrogen bond O5-H···O19 1.94 Å	2.26
3	C2-C3-C4-O5 57°; C3-C4-O5-H23 -66°; O10-C11-C12-O13 -179°; C14-C15-N16-C17 -122°; C15-N16-C17-C18 168°	4.76
4	C2-C3-C4-O5 -56°; C3-C4-O5-H23 60°; O10-C11-C12-O13 178°; C14-C15-N16-C17 45°; C15-N16-C17-C18 -174°	7.09

NC[C@@H](Cc1ccco1)C(F)F

conformer	shape	relative energy (kcal/mol)
1	H13-N1-C2-C3 84°; N1-C2-C3-C4 -56°; C2-C3-C4-C5 -52°; C3-C4-C5-C6 120°; C2-C3-C10-F11 62°	0.00
2	H13-N1-C2-C3 159°; N1-C2-C3-C4 54°; C2-C3-C4-C5 59°; C3-C4-C5-C6 98°; C2-C3-C10-F11 60°	0.45
3	H13-N1-C2-C3 172°; N1-C2-C3-C4 -51°; C2-C3-C4-C5 -174°; C3-C4-C5-C6 -121°; C2-C3-C10-F11 -61°	0.96
4	H13-N1-C2-C3 88°; N1-C2-C3-C4 -178°; C2-C3-C4-C5 -62°; C3-C4-C5-C6 118°; C2-C3-C10-F11 -179°	1.13
5	H13-N1-C2-C3 -55°; N1-C2-C3-C4 172°; C2-C3-C4-C5 -67°; C3-C4-C5-C6 119°; C2-C3-C10-F11 176°	1.91

C[Si](C)(C)[C@@H]1[C@@H]2CC[C@@H]2CC[C@@H]1NN

conformer	shape	relative energy (kcal/mol)
1	C1-Si2-C5-C6 54°; C11-C12-N13-N14 72°; C12-N13-N14-H37 29°	0.00
2	C1-Si2-C5-C6 177°; C11-C12-N13-N14 61°; C12-N13-N14-H37 84°	0.36
3	C1-Si2-C5-C6 -58°; C11-C12-N13-N14 70°; C12-N13-N14-H37 85°	1.02
4	C1-Si2-C5-C6 178°; C11-C12-N13-N14 64°; C12-N13-N14-H37 83°	3.97

C[Si](C)(C)[C@@H]1[C@@H]2CC[C@H]2CC[C@@H]1NN

conformer	shape	relative energy (kcal/mol)
1	C1-Si2-C5-C6 -162°; C11-C12-N13-N14 163°; C12-N13-N14-H37 -89°; Si2 on C5 axial; C7 on C6 equatorial; C8 on C9 equatorial; N13 on C12 equatorial	0.00
2	C1-Si2-C5-C6 -46°; C11-C12-N13-N14 70°; C12-N13-N14-H37 86°; Si2 on C5 axial; C7 on C6 equatorial; C8 on C9 equatorial; N13 on C12 equatorial	0.69
3	C1-Si2-C5-C6 171°; C11-C12-N13-N14 171°; C12-N13-N14-H37 92°; Si2 on C5 axial; C7 on C6 equatorial; C8 on C9 equatorial; N13 on C12 equatorial	1.52
4	C1-Si2-C5-C6 -38°; C11-C12-N13-N14 68°; C12-N13-N14-H37 85°; Si2 on C5 axial; C7 on C6 equatorial; C8 on C9 equatorial; N13 on C12 equatorial	1.98
5	C1-Si2-C5-C6 -41°; C11-C12-N13-N14 158°; C12-N13-N14-H37 -173°; Si2 on C5 axial; C7 on C6 equatorial; C8 on C9 equatorial; N13 on C12 equatorial	2.23